## Calculated conformers of O=S(=O)(c1ncc(C#Cc2nnco2)[nH]1)[C@H]1CC[C@H]2NCN[C@H]21 (gas phase, atoms numbered as in the SMILES, hydrogens last, ±0.4 kJ/mol)

| conformer | shape | ΔE (kJ/mol) |
| --- | --- | --- |
| 1 | O1-S2-C4-N5 7°; O1-S2-C16-C17 72°; hydrogen bond N15-H···N22 2.01 Å; hydrogen bond N22-H···O3 2.11 Å | 0.0 |
| 2 | O1-S2-C4-N5 -128°; O1-S2-C16-C17 -153°; hydrogen bond N15-H···N22 1.86 Å | 11.4 |
| 3 | O1-S2-C4-N5 51°; O1-S2-C16-C17 69°; hydrogen bond N22-H···O3 2.09 Å | 12.0 |
| 4 | O1-S2-C4-N5 -54°; O1-S2-C16-C17 49° | 15.5 |